**Bond dissociation enthalpy by substituent, computed (gas phase, 298.15 K, machine-learned potential, ±0.03 eV)**

substituent: molecule; product; bond dissociation enthalpy (eV)
isopropyl: CC(C)c1ccncc1-c1ccccc1; CC(C)c1[c]cncc1-c1ccccc1 + [H]; 4.861
dimethylamino: CN(C)c1ccncc1-c1ccccc1; CN(C)c1[c]cncc1-c1ccccc1 + [H]; 4.866
aminomethyl: NCc1ccncc1-c1ccccc1; NCc1[c]cncc1-c1ccccc1 + [H]; 4.883
vinyl: C=Cc1ccncc1-c1ccccc1; C=Cc1[c]cncc1-c1ccccc1 + [H]; 4.889
ethyl: CCc1ccncc1-c1ccccc1; CCc1[c]cncc1-c1ccccc1 + [H]; 4.889
methyl: Cc1ccncc1-c1ccccc1; Cc1[c]cncc1-c1ccccc1 + [H]; 4.891
hydroxymethyl: OCc1ccncc1-c1ccccc1; OCc1[c]cncc1-c1ccccc1 + [H]; 4.902
mercapto: Sc1ccncc1-c1ccccc1; Sc1[c]cncc1-c1ccccc1 + [H]; 4.905
phenyl: c1ccc(-c2ccncc2-c2ccccc2)cc1; [c]1cncc(-c2ccccc2)c1-c1ccccc1 + [H]; 4.909
cyclopropyl: c1ccc(-c2cnccc2C2CC2)cc1; [c]1cncc(-c2ccccc2)c1C1CC1 + [H]; 4.909
methylthio: CSc1ccncc1-c1ccccc1; CSc1[c]cncc1-c1ccccc1 + [H]; 4.925
acetamido: CC(=O)Nc1ccncc1-c1ccccc1; CC(=O)Nc1[c]cncc1-c1ccccc1 + [H]; 4.934
ethynyl: C#Cc1ccncc1-c1ccccc1; C#Cc1[c]cncc1-c1ccccc1 + [H]; 4.954
carbamoyl: NC(=O)c1ccncc1-c1ccccc1; NC(=O)c1[c]cncc1-c1ccccc1 + [H]; 4.957
trifluoromethyl: FC(F)(F)c1ccncc1-c1ccccc1; FC(F)(F)c1[c]cncc1-c1ccccc1 + [H]; 4.959
chloro: Clc1ccncc1-c1ccccc1; Clc1[c]cncc1-c1ccccc1 + [H]; 4.971
carboxy: O=C(O)c1ccncc1-c1ccccc1; O=C(O)c1[c]cncc1-c1ccccc1 + [H]; 4.971
cyano: N#Cc1ccncc1-c1ccccc1; N#Cc1[c]cncc1-c1ccccc1 + [H]; 4.975
methylsulfonyl: CS(=O)(=O)c1ccncc1-c1ccccc1; CS(=O)(=O)c1[c]cncc1-c1ccccc1 + [H]; 4.998
nitro: O=[N+]([O-])c1ccncc1-c1ccccc1; O=[N+]([O-])c1[c]cncc1-c1ccccc1 + [H]; 5.014